Conformers of C#C[C@@H]1[C@@H](N)NCN1Cn1ccc(NC)n1, computed (isolated molecules, atoms numbered as in the SMILES, hydrogens last, machine-learned potential, ±0.004 eV)

conformer: shape | ΔE (eV)
1: C3-C4-N5-H20 180°; C7-N8-C9-N10 67°; N8-C9-N10-C11 94°; C12-C13-N14-C15 -167° | 0.000
2: C3-C4-N5-H20 51°; C7-N8-C9-N10 80°; N8-C9-N10-C11 110°; C12-C13-N14-C15 23° | 0.018
3: C3-C4-N5-H20 60°; C7-N8-C9-N10 67°; N8-C9-N10-C11 90°; C12-C13-N14-C15 -167° | 0.071
4: C3-C4-N5-H20 -179°; C7-N8-C9-N10 -68°; N8-C9-N10-C11 -75°; C12-C13-N14-C15 31° | 0.098